## Computed conformers of C(=C\[C@@H]1SCC[C@@H]2CCCC[C@@H]21)/c1c[nH]cn1 (gas phase, atoms numbered as in the SMILES, hydrogens last, machine-learned potential, ±0.1 kcal/mol)

conformer: shape | ΔE (kcal/mol)
- 1: C1-C2-C3-S4 0°; C2-C1-C13-C14 180°; C2 on C3 equatorial; C8 on C7 equatorial; C11 on C12 axial; C6 on C7 axial; C3 on C12 equatorial | 0.00
- 2: C1-C2-C3-S4 -120°; C2-C1-C13-C14 -177°; C2 on C3 equatorial; C8 on C7 equatorial; C11 on C12 axial; C6 on C7 axial; C3 on C12 equatorial | 0.20
- 3: C1-C2-C3-S4 -126°; C2-C1-C13-C14 -5°; C2 on C3 equatorial; C8 on C7 equatorial; C11 on C12 axial; C6 on C7 axial; C3 on C12 equatorial | 1.24
- 4: C1-C2-C3-S4 141°; C2-C1-C13-C14 179°; C2 on C3 equatorial; C8 on C7 equatorial; C11 on C12 axial; C6 on C7 axial; C3 on C12 equatorial | 1.64
- 5: C1-C2-C3-S4 8°; C2-C1-C13-C14 19°; C2 on C3 equatorial; C8 on C7 equatorial; C11 on C12 axial; C6 on C7 axial; C3 on C12 equatorial | 2.12